# Conformers (computed, gas phase, atoms numbered as in the SMILES, hydrogens last, ±0.1 kcal/mol)

## C=CC(=O)COC(F)(F)F

conformer: shape | relative energy (kcal/mol)
1: C1-C2-C3-O4 2°; C2-C3-C5-O6 10°; C3-C5-O6-C7 -178°; C5-O6-C7-F8 -59° | 0.00
2: C1-C2-C3-O4 -4°; C2-C3-C5-O6 -20°; C3-C5-O6-C7 -89°; C5-O6-C7-F8 174° | 0.11
3: C1-C2-C3-O4 169°; C2-C3-C5-O6 -54°; C3-C5-O6-C7 177°; C5-O6-C7-F8 -62° | 0.99
4: C1-C2-C3-O4 0°; C2-C3-C5-O6 180°; C3-C5-O6-C7 180°; C5-O6-C7-F8 60° | 1.14
5: C1-C2-C3-O4 -180°; C2-C3-C5-O6 180°; C3-C5-O6-C7 179°; C5-O6-C7-F8 60° | 1.23

## C=CC(=O)CP(C)C

1: C1-C2-C3-O4 178°; C2-C3-C5-P6 -98°; C3-C5-P6-C7 -57° | 0.00
2: C1-C2-C3-O4 3°; C2-C3-C5-P6 -95°; C3-C5-P6-C7 -58° | 0.09
3: C1-C2-C3-O4 -174°; C2-C3-C5-P6 -81°; C3-C5-P6-C7 -66° | 0.10
4: C1-C2-C3-O4 4°; C2-C3-C5-P6 -75°; C3-C5-P6-C7 -171° | 0.27
5: C1-C2-C3-O4 -178°; C2-C3-C5-P6 170°; C3-C5-P6-C7 175° | 1.41

## C=CC(=O)C[S@](C)=O

1: C1-C2-C3-O4 168°; C2-C3-C5-S6 84°; C3-C5-S6-C7 41° | 0.00
2: C1-C2-C3-O4 -10°; C2-C3-C5-S6 73°; C3-C5-S6-C7 51° | 0.73
3: C1-C2-C3-O4 -173°; C2-C3-C5-S6 -84°; C3-C5-S6-C7 -74° | 1.20
4: C1-C2-C3-O4 -170°; C2-C3-C5-S6 -86°; C3-C5-S6-C7 -168° | 1.35
5: C1-C2-C3-O4 179°; C2-C3-C5-S6 -171°; C3-C5-S6-C7 -72° | 1.74

## C=CC(=O)C[Si](C)(C)C

1: C1-C2-C3-O4 -178°; C2-C3-C5-Si6 -96°; C3-C5-Si6-C7 61° | 0.00
2: C1-C2-C3-O4 -179°; C2-C3-C5-Si6 -98°; C3-C5-Si6-C7 171° | 0.04
3: C1-C2-C3-O4 -2°; C2-C3-C5-Si6 91°; C3-C5-Si6-C7 64° | 0.10
4: C1-C2-C3-O4 -180°; C2-C3-C5-Si6 -180°; C3-C5-Si6-C7 -62° | 1.55

## C=CC(=O)Cc1ccc(F)cc1

1: C1-C2-C3-O4 -176°; C2-C3-C5-C6 -80°; C3-C5-C6-C7 -52° | 0.00
2: C1-C2-C3-O4 -4°; C2-C3-C5-C6 67°; C3-C5-C6-C7 61° | 0.10
3: C1-C2-C3-O4 3°; C2-C3-C5-C6 -66°; C3-C5-C6-C7 -65° | 0.11
4: C1-C2-C3-O4 180°; C2-C3-C5-C6 180°; C3-C5-C6-C7 -89° | 0.78

## C=CC(=O)Cc1ccncc1

1: C1-C2-C3-O4 -176°; C2-C3-C5-C6 -81°; C3-C5-C6-C7 -52° | 0.00
2: C1-C2-C3-O4 2°; C2-C3-C5-C6 -67°; C3-C5-C6-C7 -60° | 0.25
3: C1-C2-C3-O4 -180°; C2-C3-C5-C6 180°; C3-C5-C6-C7 -89° | 0.71
4: C1-C2-C3-O4 2°; C2-C3-C5-C6 177°; C3-C5-C6-C7 71° | 0.89